Calculated tautomeric equilibria (isolated molecules, 298.15 K, ±0.6 kcal/mol)

tautomer A: tautomer B | ΔH (A to B) (kcal/mol) | ΔG (A to B) (kcal/mol)
COC(=O)C=C(O)c1ccccc1: COC(=O)CC(=O)c1ccccc1 | 2.3 | 1.4
COC(O)=CC(=O)c1ccccc1: COC(=O)CC(=O)c1ccccc1 | -7.2 | -8.4
COC(O)=CC(C)(C)C: COC(=O)CC(C)(C)C | -26.7 | -26.8